**Conformers of CN(C)c1cccnc1Cl, computed (isolated molecules, atoms numbered as in the SMILES, hydrogens last, ±0.1 kcal/mol)**

conformer,shape,ΔE (kcal/mol)
1,C1-N2-C4-C5 113°,0.00
2,C1-N2-C4-C5 113°,2.54